Computed interaction energies (gas phase, molecules kept rigid in the shapes that they have in contact, zero with the same shapes far apart, ±0.004 eV)

SC#CCS and CSC, S···S:

distance (Å): interaction energy (eV)
- 3.36: -0.157
- 3.56: -0.264
- 3.76: -0.290
- 3.96: -0.276
- 4.16: -0.245
- 4.46: -0.194
- 4.76: -0.149
- 5.26: -0.096
- 5.76: -0.062
- 6.76: -0.027
- 7.76: -0.012
- 9.76: -0.004

CSCCCl and c1ccoc1, Cl···C:

- 3.33: -0.134
- 3.53: -0.183
- 3.73: -0.195
- 3.93: -0.187
- 4.13: -0.170
- 4.43: -0.140
- 4.73: -0.112
- 5.23: -0.075
- 5.73: -0.050
- 6.73: -0.023
- 7.73: -0.011
- 9.73: -0.003

CNC and CF, N···C:

- 2.90: -0.048
- 3.10: -0.129
- 3.30: -0.147
- 3.50: -0.138
- 3.70: -0.119
- 4.00: -0.091
- 4.30: -0.067
- 4.80: -0.040
- 5.30: -0.025
- 6.30: -0.011
- 7.30: -0.006
- 9.30: -0.002

NCNC(N)=O and Cc1ccccc1, H···C:

- 2.11: -0.176
- 2.31: -0.309
- 2.51: -0.339
- 2.71: -0.321
- 2.91: -0.284
- 3.21: -0.223
- 3.51: -0.169
- 4.01: -0.106
- 4.51: -0.067
- 5.51: -0.030
- 6.51: -0.015
- 8.51: -0.005

O and [H][H], O···H:

- 2.24: -0.007
- 2.44: -0.024
- 2.64: -0.028
- 2.84: -0.026
- 3.04: -0.022
- 3.34: -0.016
- 3.64: -0.012
- 4.14: -0.007
- 4.64: -0.004
- 5.64: -0.002
- 6.64: -0.001
- 8.64: 0.000

C=C(C)C(Cl)Cl and OC=O, Cl···H:

- 2.07: -0.107
- 2.27: -0.188
- 2.47: -0.206
- 2.67: -0.196
- 2.87: -0.175
- 3.17: -0.140
- 3.47: -0.109
- 3.97: -0.070
- 4.47: -0.046
- 5.47: -0.021
- 6.47: -0.011
- 8.47: -0.004